Enthalpies of homolysis (computed, gas phase, 298.15 K, ±1.8 kJ/mol)

CC(O)CCCc1ccccc1:

bond	radicals formed	enthalpy of homolysis (kJ/mol)
C-C	[CH2]CC(C)O + benzyl radical ([CH2]c1ccccc1)	321.0
C-C	C[CH]O + [CH2]CCc1ccccc1	361.6
C-H	CC(O)CC[CH]c1ccccc1 + hydrogen atom ([H])	364.6
C-C	methyl radical ([CH3]) + O[CH]CCCc1ccccc1	365.3
C-C	[CH2]C(C)O + [CH2]Cc1ccccc1	378.4
C-H	C[C](O)CCCc1ccccc1 + hydrogen atom ([H])	395.3
C-O	C[CH]CCCc1ccccc1 + hydroxyl radical ([OH])	398.7
C-H	CC(O)[CH]CCc1ccccc1 + hydrogen atom ([H])	410.9
C-H	CC(O)C[CH]Cc1ccccc1 + hydrogen atom ([H])	413.0
C-H	[CH2]C(O)CCCc1ccccc1 + hydrogen atom ([H])	429.5
C-C	[CH2]CCC(C)O + phenyl radical ([c]1ccccc1)	432.2
O-H	CC([O])CCCc1ccccc1 + hydrogen atom ([H])	443.8
C-H	CC(O)CCCc1[c]cccc1 + hydrogen atom ([H])	471.7
C-H	CC(O)CCCc1c[c]ccc1 + hydrogen atom ([H])	471.8
C-H	CC(O)CCCc1cc[c]cc1 + hydrogen atom ([H])	473.4

CC(O)CCCl:

bond	radicals formed	enthalpy of homolysis (kJ/mol)
C-Cl	[CH2]CC(C)O + chlorine atom ([Cl])	355.6
C-C	C[CH]O + [CH2]CCl	363.5
C-C	methyl radical ([CH3]) + O[CH]CCCl	364.6
C-C	[CH2]C(C)O + [CH2]Cl	376.5
C-H	C[C](O)CCCl + hydrogen atom ([H])	394.0
C-O	C[CH]CCCl + hydroxyl radical ([OH])	403.7
C-H	CC(O)C[CH]Cl + hydrogen atom ([H])	407.9
C-H	CC(O)[CH]CCl + hydrogen atom ([H])	415.0
C-H	[CH2]C(O)CCCl + hydrogen atom ([H])	427.8
O-H	CC([O])CCCl + hydrogen atom ([H])	443.6

CC(O)CCF:

bond	radicals formed	enthalpy of homolysis (kJ/mol)
C-C	methyl radical ([CH3]) + O[CH]CCF	361.2
C-C	C[CH]O + [CH2]CF	367.7
C-C	[CH2]C(C)O + [CH2]F	389.9
C-H	C[C](O)CCF + hydrogen atom ([H])	390.1
C-O	C[CH]CCF + hydroxyl radical ([OH])	402.8
C-H	CC(O)C[CH]F + hydrogen atom ([H])	417.7
C-H	CC(O)[CH]CF + hydrogen atom ([H])	425.5
C-H	[CH2]C(O)CCF + hydrogen atom ([H])	428.3
O-H	CC([O])CCF + hydrogen atom ([H])	444.1
C-F	[CH2]CC(C)O + fluorine atom ([F])	472.9

CC(O)CCN(C)C:

bond	radicals formed	enthalpy of homolysis (kJ/mol)
C-N	C[N]CCC(C)O + methyl radical ([CH3])	330.4
C-N	[CH2]CC(C)O + C[N]C	343.9
C-C	[CH2]C(C)O + [CH2]N(C)C	356.7
C-C	methyl radical ([CH3]) + CN(C)CC[CH]O	358.3
C-C	C[CH]O + [CH2]CN(C)C	375.2
C-H	C[C](O)CCN(C)C + hydrogen atom ([H])	386.5
C-H	CC(O)C[CH]N(C)C + hydrogen atom ([H])	389.8
C-H	[CH2]N(C)CCC(C)O + hydrogen atom ([H])	395.8
C-O	C[CH]CCN(C)C + hydroxyl radical ([OH])	415.3
C-H	CC(O)[CH]CN(C)C + hydrogen atom ([H])	420.4
C-H	[CH2]C(O)CCN(C)C + hydrogen atom ([H])	429.2
O-H	CC([O])CCN(C)C + hydrogen atom ([H])	454.7

CC(O)CCS:

bond	radicals formed	enthalpy of homolysis (kJ/mol)
C-S	[CH2]CC(C)O + sulfanyl radical ([SH])	311.9
C-C	[CH2]C(C)O + [CH2]S	353.3
C-C	C[CH]O + [CH2]CS	359.7
S-H	CC(O)CC[S] + hydrogen atom ([H])	365.9
C-C	methyl radical ([CH3]) + O[CH]CCS	366.0
C-H	CC(O)C[CH]S + hydrogen atom ([H])	388.4
C-H	C[C](O)CCS + hydrogen atom ([H])	389.0
C-O	C[CH]CCS + hydroxyl radical ([OH])	402.1
C-H	CC(O)[CH]CS + hydrogen atom ([H])	409.3
C-H	[CH2]C(O)CCS + hydrogen atom ([H])	429.7
O-H	CC([O])CCS + hydrogen atom ([H])	442.2

CC(O)CCS(C)(=O)=O:

bond	radicals formed	enthalpy of homolysis (kJ/mol)
C-S	CC(O)CC[S](=O)=O + methyl radical ([CH3])	304.4
C-S	[CH2]CC(C)O + C[S](=O)=O	307.6
C-C	methyl radical ([CH3]) + CS(=O)(=O)CC[CH]O	359.8
C-C	C[CH]O + [CH2]CS(C)(=O)=O	366.3
C-H	C[C](O)CCS(C)(=O)=O + hydrogen atom ([H])	395.8
C-C	[CH2]C(C)O + [CH2]S(C)(=O)=O	398.8
C-H	CC(O)[CH]CS(C)(=O)=O + hydrogen atom ([H])	408.7
C-O	C[CH]CCS(C)(=O)=O + hydroxyl radical ([OH])	409.6
C-H	CC(O)C[CH]S(C)(=O)=O + hydrogen atom ([H])	415.4
C-H	[CH2]C(O)CCS(C)(=O)=O + hydrogen atom ([H])	431.0
C-H	[CH2]S(=O)(=O)CCC(C)O + hydrogen atom ([H])	439.2
O-H	CC([O])CCS(C)(=O)=O + hydrogen atom ([H])	447.6